## Computed torsional energies (gas phase, the rest relaxed at each angle, atoms numbered as in the SMILES, hydrogens last, ±0.1 kcal/mol)

### C=C(C)CCBr

{"c1_c2_c4_c5_angle_degrees": -165, "relative_energy_kcal_per_mol": 2.8}
{"c1_c2_c4_c5_angle_degrees": -150, "relative_energy_kcal_per_mol": 1.5}
{"c1_c2_c4_c5_angle_degrees": -135, "relative_energy_kcal_per_mol": 0.6}
{"c1_c2_c4_c5_angle_degrees": -120, "relative_energy_kcal_per_mol": 0.1}
{"c1_c2_c4_c5_angle_degrees": -105, "relative_energy_kcal_per_mol": 0.0}
{"c1_c2_c4_c5_angle_degrees": -90, "relative_energy_kcal_per_mol": 0.2}
{"c1_c2_c4_c5_angle_degrees": -75, "relative_energy_kcal_per_mol": 0.7}
{"c1_c2_c4_c5_angle_degrees": -60, "relative_energy_kcal_per_mol": 1.3}
{"c1_c2_c4_c5_angle_degrees": -45, "relative_energy_kcal_per_mol": 1.4}
{"c1_c2_c4_c5_angle_degrees": -30, "relative_energy_kcal_per_mol": 0.9}
{"c1_c2_c4_c5_angle_degrees": -15, "relative_energy_kcal_per_mol": 0.3}
{"c1_c2_c4_c5_angle_degrees": 0, "relative_energy_kcal_per_mol": 0.0}
{"c1_c2_c4_c5_angle_degrees": 15, "relative_energy_kcal_per_mol": 0.3}
{"c1_c2_c4_c5_angle_degrees": 30, "relative_energy_kcal_per_mol": 0.9}
{"c1_c2_c4_c5_angle_degrees": 45, "relative_energy_kcal_per_mol": 1.4}
{"c1_c2_c4_c5_angle_degrees": 60, "relative_energy_kcal_per_mol": 1.3}
{"c1_c2_c4_c5_angle_degrees": 75, "relative_energy_kcal_per_mol": 0.7}
{"c1_c2_c4_c5_angle_degrees": 90, "relative_energy_kcal_per_mol": 0.2}
{"c1_c2_c4_c5_angle_degrees": 105, "relative_energy_kcal_per_mol": 0.0}
{"c1_c2_c4_c5_angle_degrees": 120, "relative_energy_kcal_per_mol": 0.1}
{"c1_c2_c4_c5_angle_degrees": 135, "relative_energy_kcal_per_mol": 0.6}
{"c1_c2_c4_c5_angle_degrees": 150, "relative_energy_kcal_per_mol": 1.5}
{"c1_c2_c4_c5_angle_degrees": 165, "relative_energy_kcal_per_mol": 2.8}
{"c1_c2_c4_c5_angle_degrees": 180, "relative_energy_kcal_per_mol": 3.5}

### CO/C=C/C[SiH3]

{"c3_c4_c5_si6_angle_degrees": -165, "relative_energy_kcal_per_mol": 2.2}
{"c3_c4_c5_si6_angle_degrees": -150, "relative_energy_kcal_per_mol": 1.3}
{"c3_c4_c5_si6_angle_degrees": -135, "relative_energy_kcal_per_mol": 0.5}
{"c3_c4_c5_si6_angle_degrees": -120, "relative_energy_kcal_per_mol": 0.0}
{"c3_c4_c5_si6_angle_degrees": -105, "relative_energy_kcal_per_mol": 0.0}
{"c3_c4_c5_si6_angle_degrees": -90, "relative_energy_kcal_per_mol": 0.4}
{"c3_c4_c5_si6_angle_degrees": -75, "relative_energy_kcal_per_mol": 1.0}
{"c3_c4_c5_si6_angle_degrees": -60, "relative_energy_kcal_per_mol": 1.5}
{"c3_c4_c5_si6_angle_degrees": -45, "relative_energy_kcal_per_mol": 1.7}
{"c3_c4_c5_si6_angle_degrees": -30, "relative_energy_kcal_per_mol": 1.6}
{"c3_c4_c5_si6_angle_degrees": -15, "relative_energy_kcal_per_mol": 1.3}
{"c3_c4_c5_si6_angle_degrees": 0, "relative_energy_kcal_per_mol": 1.2}
{"c3_c4_c5_si6_angle_degrees": 15, "relative_energy_kcal_per_mol": 1.3}
{"c3_c4_c5_si6_angle_degrees": 30, "relative_energy_kcal_per_mol": 1.6}
{"c3_c4_c5_si6_angle_degrees": 45, "relative_energy_kcal_per_mol": 1.7}
{"c3_c4_c5_si6_angle_degrees": 60, "relative_energy_kcal_per_mol": 1.5}
{"c3_c4_c5_si6_angle_degrees": 75, "relative_energy_kcal_per_mol": 1.0}
{"c3_c4_c5_si6_angle_degrees": 90, "relative_energy_kcal_per_mol": 0.4}
{"c3_c4_c5_si6_angle_degrees": 105, "relative_energy_kcal_per_mol": 0.0}
{"c3_c4_c5_si6_angle_degrees": 120, "relative_energy_kcal_per_mol": 0.0}
{"c3_c4_c5_si6_angle_degrees": 135, "relative_energy_kcal_per_mol": 0.5}
{"c3_c4_c5_si6_angle_degrees": 150, "relative_energy_kcal_per_mol": 1.3}
{"c3_c4_c5_si6_angle_degrees": 165, "relative_energy_kcal_per_mol": 2.2}
{"c3_c4_c5_si6_angle_degrees": 180, "relative_energy_kcal_per_mol": 2.6}

### c1csc(C2=NNCC2)c1

{"s3_c4_c5_n6_angle_degrees": -165, "relative_energy_kcal_per_mol": 1.2}
{"s3_c4_c5_n6_angle_degrees": -150, "relative_energy_kcal_per_mol": 1.8}
{"s3_c4_c5_n6_angle_degrees": -135, "relative_energy_kcal_per_mol": 2.9}
{"s3_c4_c5_n6_angle_degrees": -120, "relative_energy_kcal_per_mol": 4.2}
{"s3_c4_c5_n6_angle_degrees": -105, "relative_energy_kcal_per_mol": 5.3}
{"s3_c4_c5_n6_angle_degrees": -90, "relative_energy_kcal_per_mol": 5.8}
{"s3_c4_c5_n6_angle_degrees": -75, "relative_energy_kcal_per_mol": 5.3}
{"s3_c4_c5_n6_angle_degrees": -60, "relative_energy_kcal_per_mol": 4.1}
{"s3_c4_c5_n6_angle_degrees": -45, "relative_energy_kcal_per_mol": 2.6}
{"s3_c4_c5_n6_angle_degrees": -30, "relative_energy_kcal_per_mol": 1.3}
{"s3_c4_c5_n6_angle_degrees": -15, "relative_energy_kcal_per_mol": 0.3}
{"s3_c4_c5_n6_angle_degrees": 0, "relative_energy_kcal_per_mol": 0.0}
{"s3_c4_c5_n6_angle_degrees": 15, "relative_energy_kcal_per_mol": 0.3}
{"s3_c4_c5_n6_angle_degrees": 30, "relative_energy_kcal_per_mol": 1.3}
{"s3_c4_c5_n6_angle_degrees": 45, "relative_energy_kcal_per_mol": 2.6}
{"s3_c4_c5_n6_angle_degrees": 60, "relative_energy_kcal_per_mol": 4.1}
{"s3_c4_c5_n6_angle_degrees": 75, "relative_energy_kcal_per_mol": 5.3}
{"s3_c4_c5_n6_angle_degrees": 90, "relative_energy_kcal_per_mol": 5.8}
{"s3_c4_c5_n6_angle_degrees": 105, "relative_energy_kcal_per_mol": 5.3}
{"s3_c4_c5_n6_angle_degrees": 120, "relative_energy_kcal_per_mol": 4.2}
{"s3_c4_c5_n6_angle_degrees": 135, "relative_energy_kcal_per_mol": 2.9}
{"s3_c4_c5_n6_angle_degrees": 150, "relative_energy_kcal_per_mol": 1.8}
{"s3_c4_c5_n6_angle_degrees": 165, "relative_energy_kcal_per_mol": 1.2}
{"s3_c4_c5_n6_angle_degrees": 180, "relative_energy_kcal_per_mol": 1.1}